Computed proton affinity by substituent (gas phase, 298.15 K, machine-learned potential, ±0.5 kcal/mol):

substituent: molecule, product, proton affinity (kcal/mol)
cyano: N#CCOC(=O)C(O)Cl, N#CC[OH+]C(=O)C(O)Cl, 161.0
nitro: O=C(OC[N+](=O)[O-])C(O)Cl, O=C([OH+]C[N+](=O)[O-])C(O)Cl, 162.5
trifluoromethyl: O=C(OCC(F)(F)F)C(O)Cl, O=C([OH+]CC(F)(F)F)C(O)Cl, 165.9
chloro: O=C(OCCl)C(O)Cl, O=C([OH+]CCl)C(O)Cl, 166.5
bromo: O=C(OCBr)C(O)Cl, O=C([OH+]CBr)C(O)Cl, 167.0
fluoro: O=C(OCF)C(O)Cl, O=C([OH+]CF)C(O)Cl, 167.1
methylsulfonyl: CS(=O)(=O)COC(=O)C(O)Cl, CS(=O)(=O)C[OH+]C(=O)C(O)Cl, 170.5
H: COC(=O)C(O)Cl, C[OH+]C(=O)C(O)Cl, 172.1
hydroxy: O=C(OCO)C(O)Cl, O=C([OH+]CO)C(O)Cl, 172.2
mercapto: O=C(OCS)C(O)Cl, O=C([OH+]CS)C(O)Cl, 173.1
ethynyl: C#CCOC(=O)C(O)Cl, C#CC[OH+]C(=O)C(O)Cl, 173.2
methyl: CCOC(=O)C(O)Cl, CC[OH+]C(=O)C(O)Cl, 175.7
formyl: O=CCOC(=O)C(O)Cl, O=CC[OH+]C(=O)C(O)Cl, 175.9
carboxy: O=C(O)COC(=O)C(O)Cl, O=C(O)C[OH+]C(=O)C(O)Cl, 176.2
ethyl: CCCOC(=O)C(O)Cl, CCC[OH+]C(=O)C(O)Cl, 177.1
vinyl: C=CCOC(=O)C(O)Cl, C=CC[OH+]C(=O)C(O)Cl, 177.5
isopropyl: CC(C)COC(=O)C(O)Cl, CC(C)C[OH+]C(=O)C(O)Cl, 177.8
tert-butyl: CC(C)(C)COC(=O)C(O)Cl, CC(C)(C)C[OH+]C(=O)C(O)Cl, 178.7
cyclopropyl: O=C(OCC1CC1)C(O)Cl, O=C([OH+]CC1CC1)C(O)Cl, 179.7
hydroxymethyl: O=C(OCCO)C(O)Cl, O=C([OH+]CCO)C(O)Cl, 180.4
phenyl: O=C(OCc1ccccc1)C(O)Cl, O=C([OH+]Cc1ccccc1)C(O)Cl, 180.7
benzyl: O=C(OCCc1ccccc1)C(O)Cl, O=C([OH+]CCc1ccccc1)C(O)Cl, 182.5